Bonds broken and formed, calculated (isolated molecules, 298.15 K, bond dissociation enthalpies in kcal/mol, from a machine-learned potential, ±0.6 kcal/mol):

CC(=O)NCOC(=O)CCO + O -> CC(=O)NCOC(=O)CO + CO: ΔH 17.1 kcal/mol
  broken: C-C in CC(=O)NCOC(=O)CCO 85.1, O-H in O 118.6
  formed: C-O in CC(=O)NCOC(=O)CO 90.6, C-H in CO 96.0

CC(=O)CC(=O)Nc1cccc(NC(C)=O)c1 + [H][H] -> CC(=O)Nc1ccccc1 + CC(=O)CC(N)=O: ΔH -9.2 kcal/mol
  broken: C-N in CC(=O)CC(=O)Nc1cccc(NC(C)=O)c1 113.6, H-H in [H][H] 104.1
  formed: C-H in CC(=O)Nc1ccccc1 112.6, N-H in CC(=O)CC(N)=O 114.3

CC(C)C(N)C(=O)NCC(N)=O + OO -> CC(C)O + NC(=O)CNC(=O)C(N)O: ΔH -58.5 kcal/mol
  broken: C-C in CC(C)C(N)C(=O)NCC(N)=O 75.8, O-O in OO 50.1
  formed: C-O in CC(C)O 95.4, C-O in NC(=O)CNC(=O)C(N)O 89.0